## Computed reaction thermochemistry (isolated molecules, 298.15 K, ±0.03 eV)

| reaction | heat of reaction (eV) | Gibbs energy of reaction (eV) |
| --- | --- | --- |
| CSCN=CCC1CC1 + C -> C=NCSC + CCC1CC1 | 0.364 | 0.278 |
| CSCN=CCC1CC1 + ClCl -> ClCSCN=CCC1CC1 + Cl | -1.207 | -1.168 |
| CSCN=CCC1CC1 + ClCl -> CSCN=CC(Cl)C1CC1 + Cl | -1.295 | -1.268 |
| CSCN=CCC1CC1 + OO -> CS(=O)CN=CCC1CC1 + O | -2.329 | -2.235 |